Electron affinities of radicals, calculated (isolated molecules, 298.15 K, ±1.8 kJ/mol):

radical: anion, electron affinity (kJ/mol)
[CH2]C(=O)COO: [CH2-]C(=O)COO, 246.0
CC(=O)CO[O]: CC(=O)CO[O-], 180.1
[CH2]C(=O)NCOO: [CH2-]C(=O)NCOO, 219.7
CC(=O)[N]COO: CC(=O)[N-]COO, 316.6
CC(=O)NCO[O]: CC(=O)NCO[O-], 185.9
[CH2]C(=O)OCOO: [CH2-]C(=O)OCOO, 237.9
CC(=O)OCO[O]: CC(=O)OCO[O-], 184.2
CC(C)(C)CO[O]: CC(C)(C)CO[O-], 127.3